# Conformers (calculated, gas phase, atoms numbered as in the SMILES, hydrogens last, ±0.004 eV)

## FC(F)[C@H](O[C@@H]1CCCCCN1)c1cncc2ccccc12

conformer	shape	relative energy (eV)
1	F1-C2-C4-O5 -66°; C2-C4-O5-C6 137°; C4-O5-C6-C7 -170°; C2-C4-C13-C14 86°	0.000
2	F1-C2-C4-O5 -173°; C2-C4-O5-C6 142°; C4-O5-C6-C7 -168°; C2-C4-C13-C14 84°	0.041
3	F1-C2-C4-O5 -172°; C2-C4-O5-C6 164°; C4-O5-C6-C7 -96°; C2-C4-C13-C14 -100°	0.055
4	F1-C2-C4-O5 69°; C2-C4-O5-C6 143°; C4-O5-C6-C7 -172°; C2-C4-C13-C14 86°	0.103
5	F1-C2-C4-O5 178°; C2-C4-O5-C6 163°; C4-O5-C6-C7 -94°; C2-C4-C13-C14 -107°	0.111

## CO/C=C\OO

conformer	shape	relative energy (eV)
1	C1-O2-C3-C4 10°; C3-C4-O5-O6 -110°; C4-O5-O6-H12 -129°	0.000
2	C1-O2-C3-C4 8°; C3-C4-O5-O6 -130°; C4-O5-O6-H12 88°	0.043
3	C1-O2-C3-C4 163°; C3-C4-O5-O6 132°; C4-O5-O6-H12 -98°	0.064
4	C1-O2-C3-C4 -163°; C3-C4-O5-O6 140°; C4-O5-O6-H12 132°	0.071

12
CO/C=C\OO conformer 1, 0.000 eV
C 0.392 0.459 1.565
O 0.026 -0.910 1.390
C -0.273 -1.331 0.155
C -0.134 -0.737 -1.040
O 0.479 0.470 -1.217
O -0.593 1.436 -1.588
H 0.437 0.609 2.638
H 1.359 0.661 1.113
H -0.355 1.115 1.122
H -0.666 -2.338 0.170
H -0.484 -1.243 -1.929
H -0.187 1.811 -2.379

12
CO/C=C\OO conformer 2, 0.043 eV
C -1.169 -0.423 1.113
O -1.600 -0.092 -0.201
C -0.662 0.162 -1.131
C 0.672 0.037 -1.108
O 1.384 -0.482 -0.058
O 2.461 0.470 0.236
H -2.075 -0.547 1.696
H -0.568 0.382 1.536
H -0.588 -1.342 1.114
H -1.111 0.479 -2.060
H 1.246 0.294 -1.987
H 2.009 1.063 0.850

12
CO/C=C\OO conformer 3, 0.064 eV
C -0.816 -0.875 -1.830
O -0.051 -0.080 -0.939
C -0.390 -0.237 0.361
C 0.399 0.141 1.369
O 1.667 0.599 1.138
O 1.814 1.831 1.915
H -0.536 -0.574 -2.834
H -1.884 -0.705 -1.685
H -0.593 -1.933 -1.691
H -1.347 -0.697 0.574
H 0.092 0.048 2.400
H 1.646 2.481 1.222

12
CO/C=C\OO conformer 4, 0.071 eV
C -0.515 1.925 -1.074
O 0.247 1.015 -0.300
C -0.079 -0.280 -0.521
C 0.266 -1.264 0.311
O 1.008 -1.006 1.428
O 0.447 -1.854 2.485
H -0.140 2.917 -0.847
H -1.573 1.868 -0.815
H -0.391 1.725 -2.140
H -0.578 -0.519 -1.453
H 0.040 -2.298 0.101
H 1.267 -2.228 2.826

## CCC[C@H](Br)CC

conformer	shape	relative energy (eV)
1	C1-C2-C3-C4 -177°; C2-C3-C4-Br5 -65°; C3-C4-C6-C7 -174°	0.000
2	C1-C2-C3-C4 -58°; C2-C3-C4-Br5 -60°; C3-C4-C6-C7 -175°	0.005
3	C1-C2-C3-C4 -176°; C2-C3-C4-Br5 69°; C3-C4-C6-C7 -169°	0.024
4	C1-C2-C3-C4 175°; C2-C3-C4-Br5 -170°; C3-C4-C6-C7 -174°	0.029
5	C1-C2-C3-C4 176°; C2-C3-C4-Br5 -177°; C3-C4-C6-C7 53°	0.031

## CCOc1nc(C(F)(F)F)nc2ncsc12

conformer	shape	relative energy (eV)
1	C1-C2-O3-C4 180°; C2-O3-C4-N5 0°; N5-C6-C7-F8 -59°	0.000
2	C1-C2-O3-C4 -81°; C2-O3-C4-N5 -1°; N5-C6-C7-F8 -59°	0.007